Deprotonation enthalpies, calculated (gas phase, 298.15 K, machine-learned potential, ±0.5 kcal/mol)

**OB(O)c1nncs1**

ion formed,atom,deprotonation enthalpy (kcal/mol)
[O-]B(O)c1nncs1,O,338.9

**OB(O)c1nnno1**

ion formed,atom,deprotonation enthalpy (kcal/mol)
[O-]B(O)c1nnno1,O,332.4